# Computed bond strengths (gas phase, 298.15 K, ±0.5 kcal/mol)

## O=[N+]([O-])c1ccc2ccc(CO)cc2n1

bond: radicals formed; bond dissociation enthalpy (kcal/mol)
- C-C: O=[N+]([O-])c1ccc2cc[c]cc2n1 + [CH2]O; 100.1
- C-O: [CH2]c1ccc2ccc([N+](=O)[O-])nc2c1 + hydroxyl radical ([OH]); 80.8
- C-H: O=[N+]([O-])c1[c]cc2ccc(CO)cc2n1 + hydrogen atom ([H]); 115.4
- C-H: O=[N+]([O-])c1c[c]c2ccc(CO)cc2n1 + hydrogen atom ([H]); 113.4
- C-H: O=[N+]([O-])c1ccc2[c]cc(CO)cc2n1 + hydrogen atom ([H]); 113.2
- C-H: O=[N+]([O-])c1ccc2c[c]c(CO)cc2n1 + hydrogen atom ([H]); 114.1
- C-H: O=[N+]([O-])c1ccc2ccc([CH]O)cc2n1 + hydrogen atom ([H]); 81.8
- O-H: [O]Cc1ccc2ccc([N+](=O)[O-])nc2c1 + hydrogen atom ([H]); 105.6
- C-H: O=[N+]([O-])c1ccc2ccc(CO)[c]c2n1 + hydrogen atom ([H]); 115.6
- C-N: O=[N+][O-] + OCc1ccc2cc[c]nc2c1; 65.6

## C#Cc1cccc2cc(Cl)[nH]c12

- C-C: [C]#C + Clc1cc2ccc[c]c2[nH]1; 142.5
- C-Cl: C#Cc1cccc2c[c][nH]c12 + chlorine atom ([Cl]); 101.5
- C-H: [C]#Cc1cccc2cc(Cl)[nH]c12 + hydrogen atom ([H]); 127.3
- C-H: C#Cc1[c]ccc2cc(Cl)[nH]c12 + hydrogen atom ([H]); 114.4
- C-H: C#Cc1c[c]cc2cc(Cl)[nH]c12 + hydrogen atom ([H]); 113.3
- C-H: C#Cc1cc[c]c2cc(Cl)[nH]c12 + hydrogen atom ([H]); 113.5
- C-H: C#Cc1cccc2[c]c(Cl)[nH]c12 + hydrogen atom ([H]); 121.3
- N-H: C#Cc1cccc2c1[N]C(Cl)=C2 + hydrogen atom ([H]); 92.4

## NCNC(=O)c1cccc(N)c1

- C-N: amino radical ([NH2]) + [CH2]NC(=O)c1cccc(N)c1; 82.6
- C-N: [CH2]N + [NH]C(=O)c1cccc(N)c1; 91.2
- C-N: [NH]CN + Nc1cccc([C]=O)c1; 96.7
- C-C: NCN[C]=O + Nc1c[c]ccc1; 101.6
- C-N: NCNC(=O)c1c[c]ccc1 + amino radical ([NH2]); 104.9
- N-H: [NH]CNC(=O)c1cccc(N)c1 + hydrogen atom ([H]); 101.9
- C-H: N[CH]NC(=O)c1cccc(N)c1 + hydrogen atom ([H]); 93.2
- N-H: NC[N]C(=O)c1cccc(N)c1 + hydrogen atom ([H]); 106.8
- C-H: NCNC(=O)c1[c]ccc(N)c1 + hydrogen atom ([H]); 111.9
- C-H: NCNC(=O)c1c[c]cc(N)c1 + hydrogen atom ([H]); 112.6
- C-H: NCNC(=O)c1cc[c]c(N)c1 + hydrogen atom ([H]); 113.4
- N-H: [NH]c1cccc(C(=O)NCN)c1 + hydrogen atom ([H]); 91.6
- C-H: NCNC(=O)c1[c]c(N)ccc1 + hydrogen atom ([H]); 112.2

## O[SiH2]CC(F)(F)F

- O-Si: hydroxyl radical ([OH]) + FC(F)(F)C[SiH2]; 128.6
- C-Si: O[SiH2] + [CH2]C(F)(F)F; 93.6
- C-C: [CH2][SiH2]O + F[C](F)F; 99.5
- C-F: O[SiH2]C[C](F)F + fluorine atom ([F]); 126.7
- O-H: [O][SiH2]CC(F)(F)F + hydrogen atom ([H]); 121.0
- Si-H: O[SiH]CC(F)(F)F + hydrogen atom ([H]); 94.1
- C-H: O[SiH2][CH]C(F)(F)F + hydrogen atom ([H]); 102.0